Proton affinities of CC(C)CC(=O)Cl, calculated (isolated molecules, 298.15 K, ±0.4 kcal/mol)

| ion formed | atom | proton affinity (kcal/mol) |
| --- | --- | --- |
| CC(C)CC(=[OH+])Cl | O | 181.5 |